**Enthalpies of isomers, computed (isolated molecules, 298.15 K, from a machine-learned potential, ±0.012 eV)**

**C12H14F5N3OS**

isomer	ΔH relative to the lowest isomer listed (eV)
O=C(N[C@@H]1CCCC[C@H](C(F)F)C1)c1nsc(C(F)(F)F)n1	0.041
O=C(N[C@@H]1CCCC[C@@H](C(F)F)C1)c1nsc(C(F)(F)F)n1	0.000

**C11H16N2**

isomer	ΔH relative to the lowest isomer listed (eV)
C/C(=C\N(C)C)c1ccc(N)cc1	0.001
C/C(=C/N(C)C)c1ccc(N)cc1	0.000